Proton affinities, computed (isolated molecules, 298.15 K, ±2 kJ/mol)

CCC1CCCCO1

ion formed	atom	proton affinity (kJ/mol)
CCC1CCCC[OH+]1	O	847

COC1CCCC(C)O1

ion formed	atom	proton affinity (kJ/mol)
COC1CCCC(C)[OH+]1	O	838

COC1CCCC(N)O1

ion formed	atom	proton affinity (kJ/mol)
COC1CCCC([NH3+])O1	N	930

COC1CCCC(O)O1

ion formed	atom	proton affinity (kJ/mol)
C[OH+]C1CCCC(O)O1	O	863
COC1CCCC([OH2+])O1	O	848
COC1CCCC(O)[OH+]1	O	847

COC1CCCCO1

ion formed	atom	proton affinity (kJ/mol)
COC1CCCC[OH+]1	O	838

CSC1CCCC(F)O1

ion formed	atom	proton affinity (kJ/mol)
C[SH+]C1CCCC(F)O1	S	844
CSC1CCCC(F)[OH+]1	O	815